Distorted molecules: calculated positions (Å) and forces (eV/Å, ±0.009); atoms in the order of the SMILES, hydrogens last

# COc1ccc(NC(N)=O)cc1

Energy above the relaxed shape: 2.259 eV

{"atoms": ["C", "O", "C", "C", "C", "C", "N", "C", "N", "O", "C", "C", "H", "H", "H", "H", "H", "H", "H", "H", "H", "H"],
 "positions": [[0.339, 3.741, 0.787], [-0.218, 3.117, -0.405], [-0.395, 1.678, -0.268], [0.15, 1.067, 0.848], [-0.1, -0.419, 0.842], [-0.661, -1.072, -0.353], [-0.828, -2.463, -0.308], [0.195, -3.403, -0.131], [1.479, -2.897, 0.297], [-0.103, -4.61, -0.197], [-0.929, -0.343, -1.39], [-0.873, 1.13, -1.323], [-0.365, 3.577, 1.703], [0.326, 4.798, 0.508], [1.334, 3.381, 1.012], [0.509, 1.55, 1.754], [0.193, -1.0, 1.678], [-1.592, -2.832, -0.733], [1.733, -2.062, 0.021], [2.143, -3.702, 0.154], [-1.343, -0.738, -2.218], [-1.176, 1.654, -2.128]],
 "forces": [[-2.273, 0.033, 0.002], [0.077, -1.45, 1.541], [3.175, 6.117, 3.26], [-1.606, -5.492, 0.407], [0.098, 3.303, -1.719], [2.622, -0.853, 5.564], [3.355, 0.518, 1.215], [-0.485, -0.704, 0.899], [-2.698, -7.967, 0.654], [1.295, 2.239, -0.035], [-0.714, 5.873, -0.902], [-1.018, -6.838, -1.754], [1.252, 0.302, -1.532], [0.246, -0.203, 0.37], [0.202, 0.006, -0.026], [-0.024, -0.206, -0.528], [0.118, -0.463, 0.613], [-2.48, -1.304, -1.332], [1.608, 5.014, -1.839], [-0.784, 1.683, 0.309], [-1.109, -1.369, -2.774], [-0.856, 1.763, -2.394]]}

# N#CC/C=C(/CF)C1CC1

Energy above the relaxed shape: 0.623 eV

{"atoms": ["N", "C", "C", "C", "C", "C", "F", "C", "C", "C", "H", "H", "H", "H", "H", "H", "H", "H", "H", "H"],
 "positions": [[-1.873, -2.091, -2.568], [-1.364, -1.078, -2.344], [-0.708, 0.196, -2.031], [0.612, -0.011, -1.339], [0.84, 0.235, -0.049], [2.211, 0.073, 0.535], [3.146, -0.276, -0.419], [-0.17, 0.708, 0.939], [-1.522, 0.063, 1.064], [-0.511, -0.099, 2.248], [-1.386, 0.787, -1.42], [-0.556, 0.731, -2.969], [1.426, -0.374, -1.952], [2.535, 1.009, 0.996], [2.211, -0.704, 1.302], [-0.133, 1.771, 1.148], [-1.741, -0.776, 0.42], [-2.364, 0.7, 1.288], [-0.038, -1.134, 2.177], [-0.631, 0.329, 3.087]],
 "forces": [[-0.024, -0.038, -0.005], [0.023, 0.044, 0.008], [-0.005, -0.03, 0.001], [-0.056, 0.001, 0.012], [0.085, -0.117, 0.321], [0.029, -0.031, 0.035], [0.017, 0.002, -0.019], [-0.561, -0.059, 1.161], [0.625, 0.513, 1.241], [1.446, -4.992, -9.08], [-0.009, 0.011, 0.007], [0.002, 0.009, -0.006], [0.007, 0.023, 0.013], [-0.015, -0.01, -0.005], [-0.007, 0.026, -0.022], [-0.054, 0.096, -0.192], [0.085, -0.171, 0.261], [-0.03, 0.073, -0.204], [-0.673, 1.579, 0.714], [-0.886, 3.069, 5.761]]}

# O=C(Cc1ccc([N+](=O)[O-])cc1)SC[C@@H]1CO1

Energy above the relaxed shape: 0.454 eV

{"atoms": ["O", "C", "C", "C", "C", "C", "C", "N", "O", "O", "C", "C", "S", "C", "C", "C", "O", "H", "H", "H", "H", "H", "H", "H", "H", "H", "H", "H"],
 "positions": [[-0.029, 0.932, -2.342], [-0.959, 0.398, -1.791], [-1.838, 1.109, -0.777], [-1.212, 0.992, 0.656], [-1.667, 0.226, 1.577], [-1.038, 0.153, 2.813], [0.093, 0.924, 3.022], [0.764, 0.856, 4.327], [1.757, 1.548, 4.489], [0.287, 0.11, 5.17], [0.614, 1.759, 2.045], [-0.028, 1.82, 0.817], [-1.416, -1.295, -2.028], [-0.062, -1.836, -3.093], [1.143, -2.246, -2.299], [2.262, -1.329, -2.103], [2.338, -2.395, -3.063], [-2.819, 0.638, -0.735], [-1.948, 2.138, -1.114], [-2.55, -0.37, 1.392], [-1.408, -0.48, 3.604], [1.497, 2.341, 2.255], [0.364, 2.456, 0.036], [0.184, -1.019, -3.769], [-0.45, -2.675, -3.669], [0.981, -3.028, -1.565], [2.198, -0.336, -2.527], [2.905, -1.453, -1.242]],
 "forces": [[0.003, 0.015, -0.031], [0.006, 0.036, 0.239], [-0.076, -0.635, 1.085], [3.144, 5.148, -6.268], [-2.159, -3.195, 3.424], [0.525, 0.07, 0.782], [-0.46, -0.442, 0.209], [-0.046, -0.056, 0.031], [0.002, 0.008, -0.015], [0.022, 0.02, -0.004], [0.094, 0.386, -0.665], [-0.842, -1.158, 1.146], [-0.003, -0.015, -0.016], [-0.004, 0.036, -0.007], [0.021, -0.011, 0.006], [-0.017, 0.001, -0.027], [-0.004, 0.0, 0.02], [-0.081, 0.005, -0.184], [0.105, 0.029, 0.247], [-0.04, -0.086, 0.101], [0.03, 0.013, 0.0], [0.016, -0.004, 0.02], [-0.238, -0.138, -0.103], [-0.004, -0.014, 0.012], [-0.003, -0.012, -0.008], [-0.002, 0.003, -0.01], [0.006, -0.002, 0.004], [0.008, -0.002, 0.012]]}